Conformers (calculated, isolated molecules, atoms numbered as in the SMILES, hydrogens last, ±0.4 kJ/mol)

**COC(=O)[C@H](SC)[Si@](CCN)(CC(F)F)c1nnns1**

conformer	shape	energy above the lowest (kJ/mol)
1	C1-O2-C3-O4 1°; O2-C3-C5-S6 -149°; C3-C5-S6-C7 61°; C3-C5-Si8-C9 51°; C5-Si8-C9-C10 47°	0.0
2	C1-O2-C3-O4 2°; O2-C3-C5-S6 -153°; C3-C5-S6-C7 52°; C3-C5-Si8-C9 -55°; C5-Si8-C9-C10 -77°	3.3
3	C1-O2-C3-O4 -6°; O2-C3-C5-S6 22°; C3-C5-S6-C7 -72°; C3-C5-Si8-C9 -50°; C5-Si8-C9-C10 -69°	4.3
4	C1-O2-C3-O4 4°; O2-C3-C5-S6 -161°; C3-C5-S6-C7 61°; C3-C5-Si8-C9 -170°; C5-Si8-C9-C10 39°	8.9
5	C1-O2-C3-O4 2°; O2-C3-C5-S6 -91°; C3-C5-S6-C7 -50°; C3-C5-Si8-C9 -162°; C5-Si8-C9-C10 -165°	9.6

**COC(=O)[C@H](SC)[Si@@](CCN)(CC(F)F)c1nnns1**

conformer	shape	energy above the lowest (kJ/mol)
1	C1-O2-C3-O4 4°; O2-C3-C5-S6 -173°; C3-C5-S6-C7 68°; C3-C5-Si8-C9 -54°; C5-Si8-C9-C10 -73°	0.0
2	C1-O2-C3-O4 -5°; O2-C3-C5-S6 -25°; C3-C5-S6-C7 81°; C3-C5-Si8-C9 -61°; C5-Si8-C9-C10 -32°	5.3
3	C1-O2-C3-O4 -4°; O2-C3-C5-S6 32°; C3-C5-S6-C7 54°; C3-C5-Si8-C9 169°; C5-Si8-C9-C10 62°	6.2
4	C1-O2-C3-O4 -2°; O2-C3-C5-S6 -77°; C3-C5-S6-C7 90°; C3-C5-Si8-C9 77°; C5-Si8-C9-C10 -64°	8.6
5	C1-O2-C3-O4 0°; O2-C3-C5-S6 -101°; C3-C5-S6-C7 72°; C3-C5-Si8-C9 -60°; C5-Si8-C9-C10 73°	13.7

**COC(=O)[C@H](SC)c1nnns1**

conformer	shape	energy above the lowest (kJ/mol)
1	C1-O2-C3-O4 -3°; O2-C3-C5-S6 -88°; C3-C5-S6-C7 -66°; C3-C5-C8-N9 -153°	0.0
2	C1-O2-C3-O4 -3°; O2-C3-C5-S6 -91°; C3-C5-S6-C7 164°; C3-C5-C8-N9 -153°	1.3
3	C1-O2-C3-O4 -2°; O2-C3-C5-S6 -85°; C3-C5-S6-C7 85°; C3-C5-C8-N9 -149°	6.0
4	C1-O2-C3-O4 0°; O2-C3-C5-S6 67°; C3-C5-S6-C7 159°; C3-C5-C8-N9 -143°	7.8
5	C1-O2-C3-O4 4°; O2-C3-C5-S6 -169°; C3-C5-S6-C7 -64°; C3-C5-C8-N9 33°	10.2